**Calculated isomers (gas phase, 298.15 K, from a machine-learned potential, ±0.9 kJ/mol)**

C5H8BClO4

| isomer | enthalpy above the lowest of these (kJ/mol) |
| --- | --- |
| O=C(/C=C(/O)CCl)CB(O)O | 27 |
| O=C(/C=C(\O)CCl)CB(O)O | 0 |

C11H21F3N6O

| isomer | enthalpy above the lowest of these (kJ/mol) |
| --- | --- |
| C[C@@H]1NCN[C@@H]2NCN[C@@H]3N[C@H](NO)[C@H](C(F)(F)F)C[C@@]231 | 42 |
| C[C@@H]1NCN[C@@H]2NCN[C@H]3N[C@@H](NO)[C@H](C(F)(F)F)C[C@@]231 | 8 |
| C[C@@H]1NCN[C@@H]2NCN[C@@H]3N[C@H](NO)[C@H](C(F)(F)F)C[C@]231 | 3 |
| C[C@@H]1NCN[C@@H]2NCN[C@@H]3N[C@@H](NO)[C@H](C(F)(F)F)C[C@]231 | 0 |

C7H8O3

| isomer | enthalpy above the lowest of these (kJ/mol) |
| --- | --- |
| C#CC[C@@H](C(=O)O)[C@H]1CO1 | 3 |
| C#CC[C@@H](C(=O)O)[C@@H]1CO1 | 0 |

C8H8N2O

| isomer | enthalpy above the lowest of these (kJ/mol) |
| --- | --- |
| c1cnc2c(n1)[C@@H]1CCO[C@@H]21 | 160 |
| c1cnc2c(n1)[C@H]1CCO[C@@H]21 | 0 |